Computed isomers (isolated molecules, 298.15 K)

C12H10N2O3 (±3 kJ/mol):

isomer	ΔH relative to the lowest isomer listed (kJ/mol)
C#CC/C=N/C(=O)Cc1ccc([N+](=O)[O-])cc1	527
C=C[C@H](O/C=C/[N+](=O)[O-])c1ccc(C#N)cc1	501
C=CO[C@H](/C=C/[N+](=O)[O-])c1ccc(C#N)cc1	500
O=[N+]([O-])c1ccc(/C=N/Cc2ccco2)cc1	436
N#Cc1ccc([C@H]2CC[C@@H]([N+](=O)[O-])C2=O)cc1	347
N#Cc1ccc(/C=N/OC(=O)C[C@H]2CO2)cc1	347
O=C(Cc1ccncc1)O/N=C\c1ccco1	285
N#CCCOC(=O)OCc1ccc(C#N)cc1	94
COc1ccc([C@H]2C(=O)NC(=O)[C@@H]2C#N)cc1	59
CO[C@H]1C(=O)NC(=O)[C@@H]1c1ccc(C#N)cc1	55
N#Cc1ccc(/C=N/C(=O)CCC(=O)O)cc1	44
N#Cc1ccc([C@H]2C(=O)NC(=O)[C@@H]2CO)cc1	0

C10H16 (±0.8 kJ/mol):

isomer	ΔH relative to the lowest isomer listed (kJ/mol)
C#CC/C=C\CC(C)(C)C	6
C#CC/C=C/CC(C)(C)C	0